## Conformers of N#Cc1ccc(/C=C\CCCO)cc1 (computed, gas phase, atoms numbered as in the SMILES, hydrogens last, ±0.1 kcal/mol)

conformer,shape,ΔE (kcal/mol)
1,C5-C6-C7-C8 143°; C7-C8-C9-C10 127°; C8-C9-C10-C11 -65°; C9-C10-C11-O12 -64°; C10-C11-O12-H25 -174°,0.00
2,C5-C6-C7-C8 128°; C7-C8-C9-C10 -107°; C8-C9-C10-C11 64°; C9-C10-C11-O12 61°; C10-C11-O12-H25 -81°,0.56
3,C5-C6-C7-C8 -138°; C7-C8-C9-C10 129°; C8-C9-C10-C11 -69°; C9-C10-C11-O12 71°; C10-C11-O12-H25 -62°,1.05
4,C5-C6-C7-C8 37°; C7-C8-C9-C10 136°; C8-C9-C10-C11 179°; C9-C10-C11-O12 60°; C10-C11-O12-H25 67°,1.35
5,C5-C6-C7-C8 140°; C7-C8-C9-C10 109°; C8-C9-C10-C11 179°; C9-C10-C11-O12 -180°; C10-C11-O12-H25 -180°,1.44